**Bond strengths, computed (gas phase, 298.15 K, machine-learned potential, ±0.02 eV)**

CS(=O)C1CCC(Cl)C1=O

{"bond": "C-H", "radicals_formed": "[CH2]S(=O)C1CCC(Cl)C1=O + [H]", "bond_dissociation_enthalpy_ev": 4.394}
{"bond": "C-H", "radicals_formed": "CS(=O)C1[CH]CC(Cl)C1=O + [H]", "bond_dissociation_enthalpy_ev": 4.268}
{"bond": "C-H", "radicals_formed": "CS(=O)C1C[CH]C(Cl)C1=O + [H]", "bond_dissociation_enthalpy_ev": 4.262}
{"bond": "C-H", "radicals_formed": "CS(=O)[C]1CCC(Cl)C1=O + [H]", "bond_dissociation_enthalpy_ev": 3.898}
{"bond": "C-H", "radicals_formed": "CS(=O)C1CC[C](Cl)C1=O + [H]", "bond_dissociation_enthalpy_ev": 3.721}
{"bond": "C-Cl", "radicals_formed": "CS(=O)C1CC[CH]C1=O + [Cl]", "bond_dissociation_enthalpy_ev": 3.174}
{"bond": "C-S", "radicals_formed": "[CH3] + O=[S]C1CCC(Cl)C1=O", "bond_dissociation_enthalpy_ev": 2.424}
{"bond": "C-S", "radicals_formed": "C[S]=O + O=C1[CH]CCC1Cl", "bond_dissociation_enthalpy_ev": 1.959}

CSC1CCC(c2cccs2)C1=O

{"bond": "C-H", "radicals_formed": "CSC1CCC(c2cc[c]s2)C1=O + [H]", "bond_dissociation_enthalpy_ev": 5.090}
{"bond": "C-H", "radicals_formed": "CSC1CCC(c2[c]ccs2)C1=O + [H]", "bond_dissociation_enthalpy_ev": 5.005}
{"bond": "C-H", "radicals_formed": "CSC1CCC(c2c[c]cs2)C1=O + [H]", "bond_dissociation_enthalpy_ev": 5.003}
{"bond": "C-H", "radicals_formed": "CSC1C[CH]C(c2cccs2)C1=O + [H]", "bond_dissociation_enthalpy_ev": 4.297}
{"bond": "C-C", "radicals_formed": "CSC1CC[CH]C1=O + [c]1cccs1", "bond_dissociation_enthalpy_ev": 4.293}
{"bond": "C-H", "radicals_formed": "CSC1[CH]CC(c2cccs2)C1=O + [H]", "bond_dissociation_enthalpy_ev": 4.271}
{"bond": "C-H", "radicals_formed": "[CH2]SC1CCC(c2cccs2)C1=O + [H]", "bond_dissociation_enthalpy_ev": 4.128}
{"bond": "C-H", "radicals_formed": "CS[C]1CCC(c2cccs2)C1=O + [H]", "bond_dissociation_enthalpy_ev": 3.550}
{"bond": "C-S", "radicals_formed": "[CH3] + O=C1C([S])CCC1c1cccs1", "bond_dissociation_enthalpy_ev": 3.295}
{"bond": "C-H", "radicals_formed": "CSC1CC[C](c2cccs2)C1=O + [H]", "bond_dissociation_enthalpy_ev": 3.276}
{"bond": "C-S", "radicals_formed": "C[S] + O=C1[CH]CCC1c1cccs1", "bond_dissociation_enthalpy_ev": 2.860}

CSC1CCCC1=O

{"bond": "C-H", "radicals_formed": "CSC1C[CH]CC1=O + [H]", "bond_dissociation_enthalpy_ev": 4.272}
{"bond": "C-H", "radicals_formed": "CSC1[CH]CCC1=O + [H]", "bond_dissociation_enthalpy_ev": 4.248}
{"bond": "C-H", "radicals_formed": "[CH2]SC1CCCC1=O + [H]", "bond_dissociation_enthalpy_ev": 4.113}
{"bond": "C-H", "radicals_formed": "CSC1CC[CH]C1=O + [H]", "bond_dissociation_enthalpy_ev": 3.969}
{"bond": "C-H", "radicals_formed": "CS[C]1CCCC1=O + [H]", "bond_dissociation_enthalpy_ev": 3.544}
{"bond": "C-S", "radicals_formed": "[CH3] + O=C1CCCC1[S]", "bond_dissociation_enthalpy_ev": 3.273}
{"bond": "C-S", "radicals_formed": "C[S] + O=C1[CH]CCC1", "bond_dissociation_enthalpy_ev": 2.848}

C[Si](C)(C)C1CCC(B(O)O)C1=O

{"bond": "B-O", "radicals_formed": "C[Si](C)(C)C1CCC([B]O)C1=O + [OH]", "bond_dissociation_enthalpy_ev": 6.515}
{"bond": "O-H", "radicals_formed": "C[Si](C)(C)C1CCC(B([O])O)C1=O + [H]", "bond_dissociation_enthalpy_ev": 5.010}
{"bond": "C-H", "radicals_formed": "[CH2][Si](C)(C)C1CCC(B(O)O)C1=O + [H]", "bond_dissociation_enthalpy_ev": 4.369}
{"bond": "C-B", "radicals_formed": "C[Si](C)(C)C1CC[CH]C1=O + O[B]O", "bond_dissociation_enthalpy_ev": 4.359}
{"bond": "C-H", "radicals_formed": "C[Si](C)(C)C1C[CH]C(B(O)O)C1=O + [H]", "bond_dissociation_enthalpy_ev": 4.228}
{"bond": "C-H", "radicals_formed": "C[Si](C)(C)C1[CH]CC(B(O)O)C1=O + [H]", "bond_dissociation_enthalpy_ev": 4.154}
{"bond": "C-Si", "radicals_formed": "[CH3] + C[Si](C)C1CCC(B(O)O)C1=O", "bond_dissociation_enthalpy_ev": 4.006}
{"bond": "C-H", "radicals_formed": "C[Si](C)(C)[C]1CCC(B(O)O)C1=O + [H]", "bond_dissociation_enthalpy_ev": 3.893}
{"bond": "C-H", "radicals_formed": "C[Si](C)(C)C1CC[C](B(O)O)C1=O + [H]", "bond_dissociation_enthalpy_ev": 3.770}
{"bond": "C-Si", "radicals_formed": "C[Si](C)C + O=C1[CH]CCC1B(O)O", "bond_dissociation_enthalpy_ev": 3.652}

C[Si](C)(C)C1CCCC1=O

{"bond": "C-H", "radicals_formed": "[CH2][Si](C)(C)C1CCCC1=O + [H]", "bond_dissociation_enthalpy_ev": 4.375}
{"bond": "C-H", "radicals_formed": "C[Si](C)(C)C1C[CH]CC1=O + [H]", "bond_dissociation_enthalpy_ev": 4.232}
{"bond": "C-H", "radicals_formed": "C[Si](C)(C)C1[CH]CCC1=O + [H]", "bond_dissociation_enthalpy_ev": 4.154}
{"bond": "C-Si", "radicals_formed": "[CH3] + C[Si](C)C1CCCC1=O", "bond_dissociation_enthalpy_ev": 4.006}
{"bond": "C-H", "radicals_formed": "C[Si](C)(C)C1CC[CH]C1=O + [H]", "bond_dissociation_enthalpy_ev": 3.995}
{"bond": "C-H", "radicals_formed": "C[Si](C)(C)[C]1CCCC1=O + [H]", "bond_dissociation_enthalpy_ev": 3.871}
{"bond": "C-Si", "radicals_formed": "C[Si](C)C + O=C1[CH]CCC1", "bond_dissociation_enthalpy_ev": 3.626}

Cc1ccc(C2CCC(Cl)C2=O)cc1

{"bond": "C-H", "radicals_formed": "Cc1[c]cc(C2CCC(Cl)C2=O)cc1 + [H]", "bond_dissociation_enthalpy_ev": 4.884}
{"bond": "C-H", "radicals_formed": "Cc1c[c]c(C2CCC(Cl)C2=O)cc1 + [H]", "bond_dissociation_enthalpy_ev": 4.867}
{"bond": "C-C", "radicals_formed": "[CH3] + O=C1C(Cl)CCC1c1cc[c]cc1", "bond_dissociation_enthalpy_ev": 4.489}
{"bond": "C-H", "radicals_formed": "Cc1ccc(C2[CH]CC(Cl)C2=O)cc1 + [H]", "bond_dissociation_enthalpy_ev": 4.308}
{"bond": "C-H", "radicals_formed": "Cc1ccc(C2C[CH]C(Cl)C2=O)cc1 + [H]", "bond_dissociation_enthalpy_ev": 4.265}
{"bond": "C-C", "radicals_formed": "Cc1cc[c]cc1 + O=C1[CH]CCC1Cl", "bond_dissociation_enthalpy_ev": 4.057}
{"bond": "C-H", "radicals_formed": "[CH2]c1ccc(C2CCC(Cl)C2=O)cc1 + [H]", "bond_dissociation_enthalpy_ev": 3.878}
{"bond": "C-H", "radicals_formed": "Cc1ccc(C2CC[C](Cl)C2=O)cc1 + [H]", "bond_dissociation_enthalpy_ev": 3.774}
{"bond": "C-H", "radicals_formed": "Cc1ccc([C]2CCC(Cl)C2=O)cc1 + [H]", "bond_dissociation_enthalpy_ev": 3.400}
{"bond": "C-Cl", "radicals_formed": "Cc1ccc(C2CC[CH]C2=O)cc1 + [Cl]", "bond_dissociation_enthalpy_ev": 3.222}

Cc1ccc(C2CCC(OC(F)(F)F)C2=O)cc1

{"bond": "C-F", "radicals_formed": "Cc1ccc(C2CCC(O[C](F)F)C2=O)cc1 + [F]", "bond_dissociation_enthalpy_ev": 5.533}
{"bond": "C-H", "radicals_formed": "Cc1[c]cc(C2CCC(OC(F)(F)F)C2=O)cc1 + [H]", "bond_dissociation_enthalpy_ev": 4.880}
{"bond": "C-H", "radicals_formed": "Cc1c[c]c(C2CCC(OC(F)(F)F)C2=O)cc1 + [H]", "bond_dissociation_enthalpy_ev": 4.833}
{"bond": "C-C", "radicals_formed": "[CH3] + O=C1C(OC(F)(F)F)CCC1c1cc[c]cc1", "bond_dissociation_enthalpy_ev": 4.490}
{"bond": "C-H", "radicals_formed": "Cc1ccc(C2C[CH]C(OC(F)(F)F)C2=O)cc1 + [H]", "bond_dissociation_enthalpy_ev": 4.300}
{"bond": "C-O", "radicals_formed": "Cc1ccc(C2CCC([O])C2=O)cc1 + F[C](F)F", "bond_dissociation_enthalpy_ev": 4.279}
{"bond": "C-H", "radicals_formed": "Cc1ccc(C2[CH]CC(OC(F)(F)F)C2=O)cc1 + [H]", "bond_dissociation_enthalpy_ev": 4.258}
{"bond": "C-C", "radicals_formed": "Cc1cc[c]cc1 + O=C1[CH]CCC1OC(F)(F)F", "bond_dissociation_enthalpy_ev": 4.038}
{"bond": "C-H", "radicals_formed": "[CH2]c1ccc(C2CCC(OC(F)(F)F)C2=O)cc1 + [H]", "bond_dissociation_enthalpy_ev": 3.884}
{"bond": "C-H", "radicals_formed": "Cc1ccc(C2CC[C](OC(F)(F)F)C2=O)cc1 + [H]", "bond_dissociation_enthalpy_ev": 3.848}
{"bond": "C-O", "radicals_formed": "Cc1ccc(C2CC[CH]C2=O)cc1 + [O]C(F)(F)F", "bond_dissociation_enthalpy_ev": 3.770}
{"bond": "C-H", "radicals_formed": "Cc1ccc([C]2CCC(OC(F)(F)F)C2=O)cc1 + [H]", "bond_dissociation_enthalpy_ev": 3.375}

Cc1ccc(C2CCC(c3ccco3)C2=O)cc1

{"bond": "C-H", "radicals_formed": "Cc1ccc(C2CCC(c3[c]cco3)C2=O)cc1 + [H]", "bond_dissociation_enthalpy_ev": 5.207}
{"bond": "C-H", "radicals_formed": "Cc1ccc(C2CCC(c3c[c]co3)C2=O)cc1 + [H]", "bond_dissociation_enthalpy_ev": 5.188}
{"bond": "C-H", "radicals_formed": "Cc1ccc(C2CCC(c3cc[c]o3)C2=O)cc1 + [H]", "bond_dissociation_enthalpy_ev": 5.173}
{"bond": "C-H", "radicals_formed": "Cc1[c]cc(C2CCC(c3ccco3)C2=O)cc1 + [H]", "bond_dissociation_enthalpy_ev": 4.856}
{"bond": "C-H", "radicals_formed": "Cc1c[c]c(C2CCC(c3ccco3)C2=O)cc1 + [H]", "bond_dissociation_enthalpy_ev": 4.844}
{"bond": "C-C", "radicals_formed": "[CH3] + O=C1C(c2cc[c]cc2)CCC1c1ccco1", "bond_dissociation_enthalpy_ev": 4.481}
{"bond": "C-C", "radicals_formed": "Cc1ccc(C2CC[CH]C2=O)cc1 + [c]1ccco1", "bond_dissociation_enthalpy_ev": 4.449}
{"bond": "C-H", "radicals_formed": "Cc1ccc(C2C[CH]C(c3ccco3)C2=O)cc1 + [H]", "bond_dissociation_enthalpy_ev": 4.293}
{"bond": "C-H", "radicals_formed": "Cc1ccc(C2[CH]CC(c3ccco3)C2=O)cc1 + [H]", "bond_dissociation_enthalpy_ev": 4.292}
{"bond": "C-C", "radicals_formed": "Cc1cc[c]cc1 + O=C1[CH]CCC1c1ccco1", "bond_dissociation_enthalpy_ev": 4.060}
{"bond": "C-H", "radicals_formed": "[CH2]c1ccc(C2CCC(c3ccco3)C2=O)cc1 + [H]", "bond_dissociation_enthalpy_ev": 3.857}
{"bond": "C-H", "radicals_formed": "Cc1ccc([C]2CCC(c3ccco3)C2=O)cc1 + [H]", "bond_dissociation_enthalpy_ev": 3.413}
{"bond": "C-H", "radicals_formed": "Cc1ccc(C2CC[C](c3ccco3)C2=O)cc1 + [H]", "bond_dissociation_enthalpy_ev": 3.250}